**Conformers (calculated, isolated molecules, atoms numbered as in the SMILES, hydrogens last, machine-learned potential, ±0.4 kJ/mol)**

O=C(O)[C@H](NCl)c1ccc(F)cc1:

conformer: shape | relative energy (kJ/mol)
1: O1-C2-O3-H14 1°; O1-C2-C4-N5 33°; C2-C4-N5-Cl6 63°; C2-C4-C7-C8 -135° | 0.00
2: O1-C2-O3-H14 0°; O1-C2-C4-N5 -13°; C2-C4-N5-Cl6 159°; C2-C4-C7-C8 -99° | 4.21
3: O1-C2-O3-H14 2°; O1-C2-C4-N5 37°; C2-C4-N5-Cl6 -175°; C2-C4-C7-C8 53° | 4.46
4: O1-C2-O3-H14 1°; O1-C2-C4-N5 31°; C2-C4-N5-Cl6 71°; C2-C4-C7-C8 -118° | 6.87
5: O1-C2-O3-H14 1°; O1-C2-C4-N5 -139°; C2-C4-N5-Cl6 178°; C2-C4-C7-C8 -118° | 10.32

O=C(O)[C@H](NO)C(F)(F)F:

1: O1-C2-O3-H11 1°; O1-C2-C4-N5 33°; C2-C4-N5-O6 66°; C4-N5-O6-H14 124°; C2-C4-C7-F8 -51° | 0.00
2: O1-C2-O3-H11 1°; O1-C2-C4-N5 -138°; C2-C4-N5-O6 56°; C4-N5-O6-H14 122°; C2-C4-C7-F8 -166° | 4.10
3: O1-C2-O3-H11 2°; O1-C2-C4-N5 44°; C2-C4-N5-O6 -174°; C4-N5-O6-H14 -124°; C2-C4-C7-F8 -42° | 7.18
4: O1-C2-O3-H11 -1°; O1-C2-C4-N5 -159°; C2-C4-N5-O6 66°; C4-N5-O6-H14 -116°; C2-C4-C7-F8 175° | 9.33

O=C(O)[C@H](NO)Oc1ccccc1:

1: O1-C2-O3-H14 179°; O1-C2-C4-N5 -56°; C2-C4-N5-O6 -51°; C4-N5-O6-H17 -114°; C2-C4-O7-C8 -159° | 0.00
2: O1-C2-O3-H14 -1°; O1-C2-C4-N5 76°; C2-C4-N5-O6 175°; C4-N5-O6-H17 -125°; C2-C4-O7-C8 -73° | 5.31
3: O1-C2-O3-H14 177°; O1-C2-C4-N5 -68°; C2-C4-N5-O6 160°; C4-N5-O6-H17 116°; C2-C4-O7-C8 -95° | 5.36
4: O1-C2-O3-H14 1°; O1-C2-C4-N5 -51°; C2-C4-N5-O6 -52°; C4-N5-O6-H17 -109°; C2-C4-O7-C8 -157° | 5.41
5: O1-C2-O3-H14 177°; O1-C2-C4-N5 -91°; C2-C4-N5-O6 -64°; C4-N5-O6-H17 123°; C2-C4-O7-C8 -74° | 6.04